## Enthalpies of homolysis (calculated, isolated molecules, 298.15 K, ±1.8 kJ/mol)

### OCCCC(O)=CBr

bond: radicals formed | enthalpy of homolysis (kJ/mol)
- C-O: [OH] + [CH2]CCC(O)=CBr | 397
- C-C: [CH2]O + [CH2]CC(O)=CBr | 368
- C-C: [CH2]CO + [CH2]C(O)=CBr | 329
- C-C: [CH2]CCO + O[C]=CBr | 442
- C-O: OCCC[C]=CBr + [OH] | 452
- C-Br: [CH]=C(O)CCCO + [Br] | 355
- O-H: [O]CCCC(O)=CBr + [H] | 440
- C-H: O[CH]CCC(O)=CBr + [H] | 399
- C-H: OC[CH]CC(O)=CBr + [H] | 421
- C-H: OCC[CH]C(O)=CBr + [H] | 371
- O-H: [O]C(=CBr)CCCO + [H] | 356
- C-H: OCCCC(O)=[C]Br + [H] | 478

### C#CC=C=CC

- C-C: [C]#C + [CH]=C=CC | 480
- C-C: [CH]=C=CC#C + [CH3] | 315
- C-H: [C]#CC=C=CC + [H] | 544
- C-H: C#C[C]=C=CC + [H] | 346
- C-H: C#CC=C=[C]C + [H] | 344
- C-H: C#CC=C=C[CH2] + [H] | 375